Computed positions (Å), a relaxed molecule. Atoms in no particular order

atom x y z
H1 -2.540 -0.258 -2.805
H2 -0.965 0.333 -3.409
O3 -1.050 -0.351 -1.449
H4 -1.914 1.336 -2.293
H5 2.291 -0.238 2.482
C6 0.649 -0.521 0.187
H7 1.069 -1.447 2.795
O8 0.585 1.206 -1.452
O9 -0.406 1.022 1.613
C10 0.425 0.147 1.547
O11 1.271 -1.544 0.060
H12 0.952 0.146 3.601
C13 1.230 -0.375 2.691
C14 -1.654 0.318 -2.570
C15 0.055 0.227 -1.000

Bonds of each atom but hydrogen, with their lengths:
O3: C14 1.438, C15 1.325
C6: C10 1.532, O11 1.204, C15 1.524
O8: C15 1.202
O9: C10 1.209
C10: C6 1.532, O9 1.209, C13 1.493
O11: C6 1.204
C13: H5 1.090, H7 1.089, C10 1.493, H12 1.085
C14: H1 1.083, H2 1.086, O3 1.438, H4 1.087
C15: O3 1.325, C6 1.524, O8 1.202

Double bonds: C6=O11, O8=C15, O9=C10

SMILES: COC(=O)C(=O)C(C)=O

Atoms in the order of the SMILES: C14, O3, C15, O8, C6, O11, C10, C13, O9